## Conformers, calculated (gas phase, atoms numbered as in the SMILES, hydrogens last, ±0.1 kcal/mol)

### C#C[C@@]1(OC(F)(F)F)S[C@@H](F)[C@@H]1CC

| conformer | shape | ΔE (kcal/mol) |
| --- | --- | --- |
| 1 | C2-C3-O4-C5 49°; C3-O4-C5-F6 -85°; C10-C12-C13-C14 180° | 0.00 |
| 2 | C2-C3-O4-C5 50°; C3-O4-C5-F6 157°; C10-C12-C13-C14 67° | 0.38 |
| 3 | C2-C3-O4-C5 78°; C3-O4-C5-F6 -148°; C10-C12-C13-C14 -180° | 0.72 |
| 4 | C2-C3-O4-C5 78°; C3-O4-C5-F6 94°; C10-C12-C13-C14 66° | 1.06 |

### CN(c1ccnc(Br)c1[N+](=O)[O-])[C@@H]1C[C@@H]2CCNC[C@H]2C1

| conformer | shape | ΔE (kcal/mol) |
| --- | --- | --- |
| 1 | C1-N2-C3-C4 14°; C7-C9-N10-O11 73°; C1-N2-C13-C14 75°; C14 on C15 equatorial; C21 on C20 equatorial | 0.00 |
| 2 | C1-N2-C3-C4 145°; C7-C9-N10-O11 -70°; C1-N2-C13-C14 52°; C14 on C15 equatorial; C21 on C20 equatorial | 0.03 |
| 3 | C1-N2-C3-C4 89°; C7-C9-N10-O11 -96°; C1-N2-C13-C14 -173°; C14 on C15 equatorial; C21 on C20 equatorial | 1.21 |
| 4 | C1-N2-C3-C4 88°; C7-C9-N10-O11 85°; C1-N2-C13-C14 -173°; C14 on C15 equatorial; C21 on C20 equatorial | 1.22 |
| 5 | C1-N2-C3-C4 87°; C7-C9-N10-O11 85°; C1-N2-C13-C14 -172°; C14 on C15 equatorial; C21 on C20 equatorial | 1.43 |

### CN(c1ccnc(Br)c1[N+](=O)[O-])[C@@H]1C[C@H]2CCNC[C@@H]2C1

| conformer | shape | ΔE (kcal/mol) |
| --- | --- | --- |
| 1 | C1-N2-C3-C4 17°; C7-C9-N10-O11 71°; C1-N2-C13-C14 71°; C14 on C15 equatorial; C21 on C20 equatorial | 0.00 |
| 2 | C1-N2-C3-C4 151°; C7-C9-N10-O11 -71°; C1-N2-C13-C14 46°; C14 on C15 equatorial; C21 on C20 equatorial | 0.08 |
| 3 | C1-N2-C3-C4 99°; C7-C9-N10-O11 88°; C1-N2-C13-C14 176°; C14 on C15 equatorial; C21 on C20 equatorial | 1.11 |
| 4 | C1-N2-C3-C4 96°; C7-C9-N10-O11 -93°; C1-N2-C13-C14 177°; C14 on C15 equatorial; C21 on C20 equatorial | 1.14 |

### CN(c1ccnc(Br)c1[N+](=O)[O-])[C@@H]1C[C@H]2CCNC[C@H]2C1

| conformer | shape | ΔE (kcal/mol) |
| --- | --- | --- |
| 1 | C1-N2-C3-C4 145°; C7-C9-N10-O11 110°; C1-N2-C13-C14 52°; C14 on C15 equatorial; C21 on C20 axial | 0.00 |
| 2 | C1-N2-C3-C4 13°; C7-C9-N10-O11 74°; C1-N2-C13-C14 75°; C14 on C15 equatorial; C21 on C20 axial | 1.13 |
| 3 | C1-N2-C3-C4 89°; C7-C9-N10-O11 -95°; C1-N2-C13-C14 -174°; C14 on C15 equatorial; C21 on C20 axial | 1.79 |
| 4 | C1-N2-C3-C4 96°; C7-C9-N10-O11 89°; C1-N2-C13-C14 172° | 5.60 |

### CN(c1ccnc(Br)c1[N+](=O)[O-])[C@H]1C[C@H]2CCNC[C@H]2C1

| conformer | shape | ΔE (kcal/mol) |
| --- | --- | --- |
| 1 | C1-N2-C3-C4 -149°; C7-C9-N10-O11 -111°; C1-N2-C13-C14 -49°; C14 on C15 axial; C21 on C20 equatorial | 0.00 |
| 2 | C1-N2-C3-C4 -89°; C7-C9-N10-O11 93°; C1-N2-C13-C14 174°; C14 on C15 axial; C21 on C20 equatorial | 1.22 |
| 3 | C1-N2-C3-C4 -82°; C7-C9-N10-O11 109°; C1-N2-C13-C14 58°; C14 on C15 axial; C21 on C20 equatorial | 2.83 |
| 4 | C1-N2-C3-C4 88°; C7-C9-N10-O11 -110°; C1-N2-C13-C14 178°; C14 on C15 axial; C21 on C20 equatorial | 3.37 |
| 5 | C1-N2-C3-C4 98°; C7-C9-N10-O11 88°; C1-N2-C13-C14 59° | 4.02 |

### O=C(O)[C@@H]1CCCCC1=O

| conformer | shape | ΔE (kcal/mol) |
| --- | --- | --- |
| 1 | O1-C2-O3-H11 -179°; O1-C2-C4-C5 -58°; hydrogen bond O3-H···O10 1.71 Å | 0.00 |
| 2 | O1-C2-O3-H11 4°; O1-C2-C4-C5 23° | 0.68 |
| 3 | O1-C2-O3-H11 0°; O1-C2-C4-C5 107° | 1.09 |
| 4 | O1-C2-O3-H11 -1°; O1-C2-C4-C5 -16° | 1.13 |
| 5 | O1-C2-O3-H11 -3°; O1-C2-C4-C5 -138° | 1.45 |